Calculated positions (Å) and forces (eV/Å, ±0.009), distorted molecules. Atoms in the order of the SMILES, hydrogens last

CC(=O)/C=C/c1ccc([N+](=O)[O-])cc1

Energy above the relaxed shape: 9.118 eV

{"atoms": ["C", "C", "O", "C", "C", "C", "C", "C", "C", "N", "O", "O", "C", "C", "H", "H", "H", "H", "H", "H", "H", "H", "H"],
 "positions": [[1.154, -1.094, 3.752], [0.485, -2.236, 2.812], [0.052, -3.34, 3.239], [0.103, -1.536, 1.385], [0.23, -0.443, 1.202], [0.002, 0.134, -0.171], [-0.641, -0.674, -1.282], [-0.826, 0.03, -2.398], [-0.749, 1.482, -2.702], [-0.914, 1.986, -3.941], [-0.7, 3.104, -4.1], [-1.486, 1.197, -4.565], [-0.069, 1.935, -1.731], [0.158, 1.561, -0.505], [0.467, -0.448, 4.096], [2.077, -0.913, 3.473], [1.269, -1.848, 4.792], [-0.332, -2.406, 0.908], [0.82, 0.342, 1.876], [-0.793, -1.692, -1.092], [-1.441, -0.57, -3.397], [0.299, 3.136, -1.853], [0.648, 1.95, 0.331]],
 "forces": [[-2.316, -9.3, 3.511], [-1.702, 1.083, 1.294], [1.755, 3.627, -2.069], [-2.239, -25.215, 7.613], [4.576, 24.055, -5.292], [-2.633, 1.14, -2.249], [2.801, 3.214, 3.811], [-4.96, -1.335, -7.026], [0.772, -8.398, 3.073], [-0.73, -1.481, 3.423], [1.502, 6.071, -2.326], [-3.014, -2.883, -6.661], [3.579, 12.026, 0.614], [0.683, -7.69, 4.951], [-1.996, 2.885, 0.452], [4.139, 1.813, -1.38], [0.029, 2.206, -2.654], [-0.197, 0.68, -1.191], [-1.516, -1.883, -1.063], [-0.389, -1.209, -0.465], [2.122, 1.471, 3.254], [-0.959, -2.958, -0.028], [0.694, 2.082, 0.405]]}

N#C[C@@H](CCO)C(F)(F)F

Energy above the relaxed shape: 0.711 eV

{"atoms": ["N", "C", "C", "C", "C", "O", "C", "F", "F", "F", "H", "H", "H", "H", "H", "H"],
 "positions": [[0.022, -2.797, -0.101], [0.123, -1.707, 0.262], [0.215, -0.31, 0.673], [-0.546, 0.588, -0.352], [-0.005, 0.479, -1.737], [1.354, 0.808, -1.708], [-0.264, -0.16, 2.089], [-0.105, 1.185, 2.362], [-1.534, -0.328, 2.166], [0.381, -0.964, 2.946], [1.302, -0.103, 0.597], [-0.514, 1.695, 0.008], [-1.51, 0.301, -0.271], [-0.626, 1.139, -2.435], [-0.117, -0.513, -2.104], [1.714, 0.769, -2.531]],
 "forces": [[0.012, -0.283, -0.102], [-0.314, -0.102, -0.016], [1.483, -0.255, -1.309], [2.802, 2.562, 1.813], [-0.971, 0.968, -1.039], [-0.968, 0.642, 3.532], [1.411, 2.071, -0.846], [0.728, -1.128, 0.895], [-2.083, -1.119, 0.593], [-0.44, 0.997, -0.247], [-0.601, 0.276, 0.406], [0.203, -1.952, -0.575], [-3.319, -0.846, -0.265], [0.886, -0.558, 0.9], [-0.227, -1.054, -0.307], [1.399, -0.218, -3.434]]}

O=C[C@@H](/C=C/B(O)O)C(F)F

Energy above the relaxed shape: 1.461 eV

{"atoms": ["O", "C", "C", "C", "C", "B", "O", "O", "C", "F", "F", "H", "H", "H", "H", "H", "H", "H"],
 "positions": [[2.29, -1.89, -1.074], [1.637, -1.886, -0.065], [0.071, -1.536, -0.05], [0.041, -0.06, 0.603], [-0.47, 0.99, 0.076], [-0.491, 2.316, 0.795], [-0.066, 2.363, 2.065], [-0.936, 3.484, 0.276], [-0.456, -1.686, -1.401], [-1.744, -1.307, -1.326], [-0.292, -3.018, -1.689], [2.249, -1.947, 1.016], [-0.276, -2.209, 0.605], [0.347, -0.08, 1.671], [-0.814, 0.813, -1.028], [-0.129, 3.279, 2.484], [-1.304, 3.372, -0.683], [0.03, -1.029, -2.119]],
 "forces": [[-0.283, -0.261, 0.239], [0.781, 1.086, 1.489], [5.02, 3.997, 0.373], [0.79, -5.229, 1.88], [-1.376, 0.785, -4.532], [-0.357, 1.144, 0.261], [0.395, 1.691, 2.061], [-1.425, 0.16, -3.446], [0.469, 0.065, 0.443], [-1.082, -0.701, -0.786], [-0.827, 0.74, -0.698], [-1.826, -0.066, -2.192], [-2.047, -2.319, 2.328], [0.034, 0.141, -0.861], [0.393, 0.955, 2.08], [0.081, -2.002, -1.101], [1.134, 0.374, 2.846], [0.127, -0.559, -0.383]]}

CC(C)(C)c1ccnc(S(C)(=O)=O)n1

Energy above the relaxed shape: 4.778 eV

{"atoms": ["C", "C", "C", "C", "C", "C", "C", "N", "C", "S", "C", "O", "O", "N", "H", "H", "H", "H", "H", "H", "H", "H", "H", "H", "H", "H", "H", "H"],
 "positions": [[-0.909, -0.965, -2.907], [-1.076, -0.469, -1.436], [-2.133, -1.595, -0.809], [-2.059, 0.811, -1.564], [0.024, -0.284, -0.601], [1.438, -0.297, -1.047], [2.527, -0.089, -0.255], [2.194, 0.299, 0.912], [0.971, 0.473, 1.313], [0.496, 0.965, 2.984], [2.1, 1.161, 3.747], [-0.038, 2.26, 2.914], [-0.075, 0.022, 3.743], [-0.073, 0.33, 0.609], [-0.252, -1.879, -2.818], [-0.285, -0.114, -3.432], [-1.65, -1.217, -3.504], [-2.306, -1.24, 0.122], [-1.539, -2.473, -0.583], [-2.868, -1.512, -1.389], [-2.89, 0.659, -2.204], [-2.375, 1.046, -0.65], [-1.29, 1.623, -2.085], [1.58, -0.742, -2.014], [3.542, -0.269, -0.65], [2.63, 1.94, 3.229], [1.697, 1.571, 4.847], [2.539, 0.184, 3.721]],
 "forces": [[7.753, 2.04, 3.048], [-7.546, -1.716, -3.007], [8.882, 0.871, 2.805], [5.754, 0.215, -3.555], [6.651, 3.288, 1.459], [-3.145, -2.61, -2.499], [-1.174, -0.361, -2.191], [2.844, 1.108, 5.217], [0.605, 0.072, 0.421], [6.921, 5.255, -2.088], [-2.35, 1.363, 2.031], [-1.497, 1.666, -0.798], [-4.392, -6.311, 3.306], [-4.359, -1.846, -1.975], [-0.386, 0.846, -0.536], [-1.006, -1.778, 0.564], [-4.213, -0.759, -1.957], [-1.2, 1.254, 2.933], [-0.588, -0.756, -0.968], [-5.98, -0.554, -4.584], [-0.498, -0.516, -0.789], [-1.019, 1.567, 3.609], [-2.394, -1.472, 1.525], [0.167, 0.111, -0.485], [-0.43, 0.427, 0.784], [0.484, 0.085, 0.004], [1.49, -1.314, -2.751], [0.632, -0.175, 0.475]]}